Conformers, computed (isolated molecules, atoms numbered as in the SMILES, hydrogens last, from a machine-learned potential, ±0.4 kJ/mol)

**N[C@H](CBr)C[N+](=O)[O-]**

conformer	shape	energy above the lowest (kJ/mol)
1	H9-N1-C2-C3 69°; N1-C2-C3-Br4 -64°; N1-C2-C5-N6 -59°; C2-C5-N6-O7 -66°	0.0
2	H9-N1-C2-C3 50°; N1-C2-C3-Br4 -60°; N1-C2-C5-N6 -176°; C2-C5-N6-O7 35°	1.0
3	H9-N1-C2-C3 165°; N1-C2-C3-Br4 172°; N1-C2-C5-N6 -75°; C2-C5-N6-O7 -106°; hydrogen bond N1-H···O8 2.20 Å	3.1
4	H9-N1-C2-C3 173°; N1-C2-C3-Br4 65°; N1-C2-C5-N6 -76°; C2-C5-N6-O7 -100°	3.5
5	H9-N1-C2-C3 -56°; N1-C2-C3-Br4 69°; N1-C2-C5-N6 53°; C2-C5-N6-O7 -109°	5.6

**N[C@H](CC(=O)O)CC1CC1**

conformer	shape	energy above the lowest (kJ/mol)
1	H11-N1-C2-C3 168°; N1-C2-C3-C4 -64°; C2-C3-C4-O5 -140°; C3-C4-O6-H16 -6°; N1-C2-C7-C8 -62°; hydrogen bond O6-H···N1 1.79 Å	0.0
2	H11-N1-C2-C3 167°; N1-C2-C3-C4 -67°; C2-C3-C4-O5 -136°; C3-C4-O6-H16 -7°; N1-C2-C7-C8 178°; hydrogen bond O6-H···N1 1.82 Å	2.7
3	H11-N1-C2-C3 -168°; N1-C2-C3-C4 64°; C2-C3-C4-O5 142°; C3-C4-O6-H16 3°; N1-C2-C7-C8 -60°; hydrogen bond O6-H···N1 1.79 Å	3.1
4	H11-N1-C2-C3 171°; N1-C2-C3-C4 -65°; C2-C3-C4-O5 -140°; C3-C4-O6-H16 -6°; N1-C2-C7-C8 -65°; hydrogen bond O6-H···N1 1.80 Å	3.8
5	H11-N1-C2-C3 73°; N1-C2-C3-C4 64°; C2-C3-C4-O5 143°; C3-C4-O6-H16 3°; N1-C2-C7-C8 -172°; hydrogen bond O6-H···N1 1.78 Å	4.8

**NC(CC(F)(F)F)CC(F)(F)F**

conformer	shape	energy above the lowest (kJ/mol)
1	H13-N1-C2-C3 61°; N1-C2-C3-C4 -74°; C2-C3-C4-F5 -57°; N1-C2-C8-C9 74°; C2-C8-C9-F10 57°	0.0
2	H13-N1-C2-C3 66°; N1-C2-C3-C4 -162°; C2-C3-C4-F5 177°; N1-C2-C8-C9 74°; C2-C8-C9-F10 56°	2.3
3	H13-N1-C2-C3 69°; N1-C2-C3-C4 -75°; C2-C3-C4-F5 171°; N1-C2-C8-C9 -74°; C2-C8-C9-F10 -178°	5.0
4	H13-N1-C2-C3 -61°; N1-C2-C3-C4 65°; C2-C3-C4-F5 53°; N1-C2-C8-C9 -59°; C2-C8-C9-F10 -164°	9.6
5	H13-N1-C2-C3 59°; N1-C2-C3-C4 65°; C2-C3-C4-F5 64°; N1-C2-C8-C9 164°; C2-C8-C9-F10 67°	9.6

**N[C@H](CC1CC1)C[N+](=O)[O-]**

conformer	shape	energy above the lowest (kJ/mol)
1	H11-N1-C2-C3 171°; N1-C2-C3-C4 58°; C2-C3-C4-C5 77°; N1-C2-C7-N8 -74°; C2-C7-N8-O9 -99°; hydrogen bond N1-H···O10 2.29 Å	0.0
2	H11-N1-C2-C3 -58°; N1-C2-C3-C4 172°; C2-C3-C4-C5 162°; N1-C2-C7-N8 75°; C2-C7-N8-O9 147°; hydrogen bond N1-H···O10 2.26 Å	0.2
3	H11-N1-C2-C3 67°; N1-C2-C3-C4 176°; C2-C3-C4-C5 -145°; N1-C2-C7-N8 78°; C2-C7-N8-O9 -65°; hydrogen bond N1-H···O9 2.28 Å	0.4
4	H11-N1-C2-C3 -167°; N1-C2-C3-C4 65°; C2-C3-C4-C5 -161°; N1-C2-C7-N8 -174°; C2-C7-N8-O9 69°	0.6
5	H11-N1-C2-C3 68°; N1-C2-C3-C4 175°; C2-C3-C4-C5 -75°; N1-C2-C7-N8 71°; C2-C7-N8-O9 103°	0.8

**N[C@H](CC=O)Cc1ccccc1**

conformer	shape	energy above the lowest (kJ/mol)
1	H13-N1-C2-C3 174°; N1-C2-C3-C4 65°; C2-C3-C4-O5 2°; N1-C2-C6-C7 -63°; C2-C6-C7-C8 102°	0.0
2	H13-N1-C2-C3 174°; N1-C2-C3-C4 65°; C2-C3-C4-O5 2°; N1-C2-C6-C7 -178°; C2-C6-C7-C8 -108°	1.7
3	H13-N1-C2-C3 70°; N1-C2-C3-C4 -63°; C2-C3-C4-O5 3°; N1-C2-C6-C7 179°; C2-C6-C7-C8 -106°	4.5
4	H13-N1-C2-C3 177°; N1-C2-C3-C4 169°; C2-C3-C4-O5 -3°; N1-C2-C6-C7 -67°; C2-C6-C7-C8 100°	5.1
5	H13-N1-C2-C3 69°; N1-C2-C3-C4 -61°; C2-C3-C4-O5 3°; N1-C2-C6-C7 -60°; C2-C6-C7-C8 99°	5.2

**N[C@H](CCO)CCc1ccccc1**

conformer	shape	energy above the lowest (kJ/mol)
1	H14-N1-C2-C3 -172°; N1-C2-C3-C4 62°; C2-C3-C4-O5 -68°; C3-C4-O5-H21 46°; N1-C2-C6-C7 -170°; hydrogen bond O5-H···N1 1.97 Å	0.0
2	H14-N1-C2-C3 -172°; N1-C2-C3-C4 62°; C2-C3-C4-O5 -69°; C3-C4-O5-H21 47°; N1-C2-C6-C7 -61°; hydrogen bond O5-H···N1 1.99 Å	0.9
3	H14-N1-C2-C3 -173°; N1-C2-C3-C4 61°; C2-C3-C4-O5 -69°; C3-C4-O5-H21 47°; N1-C2-C6-C7 -170°; hydrogen bond O5-H···N1 1.98 Å	1.8
4	H14-N1-C2-C3 -65°; N1-C2-C3-C4 -66°; C2-C3-C4-O5 63°; C3-C4-O5-H21 -39°; N1-C2-C6-C7 -179°; hydrogen bond O5-H···N1 1.97 Å	1.9
5	H14-N1-C2-C3 178°; N1-C2-C3-C4 40°; C2-C3-C4-O5 44°; C3-C4-O5-H21 -69°; N1-C2-C6-C7 -78°; hydrogen bond O5-H···N1 2.24 Å	8.2